Computed bond strengths (isolated molecules, 298.15 K, machine-learned potential, ±0.5 kcal/mol)

C#Cc1ccc(CC)o1:

bond: radicals formed; bond dissociation enthalpy (kcal/mol)
C-C: [C]#C + CCc1cc[c]o1; 146.8
C-H: [C]#Cc1ccc(CC)o1 + [H]; 123.1
C-H: C#Cc1[c]cc(CC)o1 + [H]; 120.2
C-H: C#Cc1c[c]c(CC)o1 + [H]; 120.0
C-C: C#Cc1cc[c]o1 + [CH2]C; 112.1
C-H: C#Cc1ccc(C[CH2])o1 + [H]; 102.3
C-H: C#Cc1ccc([CH]C)o1 + [H]; 83.3
C-C: C#Cc1ccc([CH2])o1 + [CH3]; 73.7

CC(=O)Cc1cnco1:

C-H: CC(=O)Cc1[c]nco1 + [H]; 119.2
C-H: CC(=O)Cc1cn[c]o1 + [H]; 118.9
C-C: [CH2]C(C)=O + [c]1cnco1; 107.0
C-H: [CH2]C(=O)Cc1cnco1 + [H]; 96.2
C-C: [CH3] + O=[C]Cc1cnco1; 86.1
C-H: CC(=O)[CH]c1cnco1 + [H]; 80.3
C-C: C[C]=O + [CH2]c1cnco1; 68.4

C#CC=CC1CC1C#C:

C-C: [C]#C + [CH]=CC1CC1C#C; 139.6
C-C: C#CC=CC1[CH]C1 + [C]#C; 135.2
C-H: [C]#CC1CC1C=CC#C + [H]; 132.6
C-H: [C]#CC=CC1CC1C#C + [H]; 131.0
C-C: [CH]=CC#C + C#CC1[CH]C1; 115.6
C-H: C#CC=CC1[CH]C1C#C + [H]; 110.4
C-H: C#CC=[C]C1CC1C#C + [H]; 110.1
C-H: C#C[C]=CC1CC1C#C + [H]; 102.7
C-H: C#CC=CC1C[C]1C#C + [H]; 101.7
C-H: C#CC=C[C]1CC1C#C + [H]; 93.3

CC(N)CC(C)(C)C:

C-H: [CH2]C(N)CC(C)(C)C + [H]; 101.6
C-H: [CH2]C(C)(C)CC(C)N + [H]; 100.8
N-H: CC([NH])CC(C)(C)C + [H]; 99.4
C-H: CC(N)[CH]C(C)(C)C + [H]; 98.5
C-H: C[C](N)CC(C)(C)C + [H]; 89.3
C-C: C[C](C)CC(C)N + [CH3]; 84.7
C-C: [CH2]C(C)N + C[C](C)C; 84.7
C-N: C[CH]CC(C)(C)C + [NH2]; 83.8
C-C: [CH3] + CC(C)(C)C[CH]N; 80.9
C-C: C[CH]N + [CH2]C(C)(C)C; 80.5